Calculated positions (Å) and forces (meV/Å, ±9), distorted molecules. Atoms in the order of the SMILES, hydrogens last

CC/C(S)=N\O

Energy above the relaxed shape: 1375 meV

atom x y z Fx Fy Fz
C1 1.199 0.919 0.029 4355 -1390 4922
C2 0.705 -0.446 -0.316 4548 -2922 868
C3 -0.707 -0.485 -0.506 -1841 819 -586
S4 -1.138 -0.184 -2.185 -2069 39 795
N5 -1.591 -0.443 0.426 1221 -760 313
O6 -0.836 -0.667 1.669 -2463 182 553
H7 0.783 1.292 0.970 30 -524 231
H8 2.451 0.954 0.248 -3462 -346 -773
H9 1.011 1.691 -0.559 -876 2815 -3570
H10 1.268 -0.735 -1.242 -791 -22 519
H11 1.109 -1.263 0.502 -1265 2130 -1858
H12 -2.488 -0.015 -1.825 1288 -133 -710
H13 -1.614 -0.742 2.282 1325 111 -702

O=C1N[C@@H](CO)[C@H]1C(F)F

Energy above the relaxed shape: 676 meV

atom x y z Fx Fy Fz
O1 -2.515 -0.727 -1.478 -10 22 0
C2 -1.437 -0.326 -1.132 108 -70 -71
N3 -0.876 0.911 -1.025 0 87 4
C4 0.435 0.453 -0.560 -5 1 -10
C5 0.866 1.034 0.762 -39 48 -47
O6 1.141 2.404 0.491 34 3 50
C7 -0.131 -0.991 -0.644 -639 255 -440
C8 -0.260 -1.836 0.589 -6938 1271 -3241
F9 0.827 -2.099 1.023 8969 -2166 3593
F10 -0.929 -1.180 1.573 -838 508 381
H11 -1.212 1.826 -1.276 4 -4 21
H12 1.223 0.633 -1.294 -1 7 8
H13 1.757 0.513 1.118 40 -2 15
H14 0.072 0.932 1.499 -12 -4 14
H15 1.337 2.845 1.320 -14 -8 -31
H16 0.340 -1.589 -1.423 1 -3 18
H17 -0.786 -2.769 0.397 -658 52 -262

CP(C)CC(=O)OC(=O)CN

Energy above the relaxed shape: 1098 meV

atom x y z Fx Fy Fz
C1 -0.001 2.217 -2.398 195 -3817 2789
P2 1.344 2.060 -1.074 1181 738 -2955
C3 0.431 2.115 0.405 -2523 1150 1312
C4 1.807 0.282 -1.218 663 -988 -1016
C5 0.618 -0.606 -1.028 2172 928 1872
O6 -0.160 -0.907 -1.832 -2052 -843 -2282
O7 0.516 -1.053 0.288 3463 588 -1036
C8 -0.636 -1.294 0.813 758 -3093 2932
O9 -1.623 -0.776 0.548 -4729 2804 -1647
C10 -0.536 -2.328 1.898 674 -1941 199
N11 -1.757 -2.665 2.636 -199 1256 414
H12 -0.352 3.156 -2.263 -1431 2910 268
H13 -0.797 1.422 -2.197 918 1196 -528
H14 0.427 2.123 -3.340 689 -315 -1655
H15 1.058 1.848 1.243 47 -251 288
H16 0.124 3.212 0.583 334 -1671 -309
H17 -0.493 1.482 0.340 667 581 471
H18 2.603 0.140 -0.457 -550 -263 -560
H19 2.187 0.020 -2.276 -352 805 1690
H20 -0.194 -3.294 1.415 -123 1099 359
H21 0.320 -2.020 2.560 -1021 -395 -262
H22 -2.053 -1.829 3.177 115 -916 -587
H23 -2.566 -2.932 2.046 1108 439 242

COP(=O)(C[S@@](C)=O)OC

Energy above the relaxed shape: 3894 meV

atom x y z Fx Fy Fz
C1 1.990 -0.608 -2.327 -1236 5320 -1239
O2 0.591 0.189 -2.088 1818 -2513 3235
P3 0.283 0.025 -0.439 -679 -7620 -1180
O4 0.378 -1.491 0.246 -892 6126 -3081
C5 -1.321 0.816 -0.566 -2162 -1364 -2312
S6 -2.369 0.905 0.876 2710 -713 3951
C7 -2.588 -0.894 1.195 -6012 1304 -2671
O8 -1.430 1.244 2.149 -2085 -176 -3199
O9 1.333 0.912 0.139 2161 2550 1201
C10 1.748 0.853 1.515 -3011 -2419 2100
H11 2.779 0.234 -2.146 -1160 -2379 420
H12 1.999 -1.618 -2.075 144 -1159 1760
H13 1.843 -0.610 -3.363 342 -85 -1733
H14 -1.193 1.829 -1.038 -237 -989 485
H15 -2.010 0.066 -1.344 2072 2255 1954
H16 -3.332 -1.337 0.286 2182 1031 2336
H17 -3.228 -0.884 2.091 343 -3 -284
H18 -1.749 -1.440 1.332 2935 -1326 77
H19 0.841 1.266 2.176 2259 -723 -1376
H20 1.872 -0.279 1.771 -214 2059 -350
H21 2.675 1.340 1.635 724 824 -96